**Electron affinities of radicals (calculated, isolated molecules, 298.15 K, from a machine-learned potential, ±0.02 eV)**

radical: anion, electron affinity (eV)
CC(C)(C)[N]NC1CS1: CC(C)(C)[N-]NC1CS1, 0.740
CC(C)(C)C1CCC[N]1: CC(C)(C)C1CCC[N-]1, 0.848
CC(C)(C)C1C[N]CO1: CC(C)(C)C1C[N-]CO1, 1.113
CC(C)(C)C([NH])C1CO1: CC(C)(C)C([NH-])C1CO1, 1.221